Calculated positions (bohr), relaxed molecules. Atoms in no particular order

| atom | x (bohr) | y (bohr) | z (bohr) |
| --- | --- | --- | --- |
| H1 | -1.422 | 4.805 | -5.431 |
| H2 | 0.804 | 3.673 | 5.471 |
| H3 | 1.986 | 2.173 | 1.401 |
| C4 | -1.927 | 1.732 | 0.396 |
| C5 | 0.333 | -3.999 | -1.546 |
| C6 | 0.004 | -2.680 | 0.709 |
| H7 | -3.290 | 5.666 | -2.813 |
| H8 | -3.874 | -1.810 | 0.111 |
| C9 | 0.156 | 2.998 | 1.906 |
| N10 | 4.330 | -5.672 | -0.181 |
| C11 | 2.497 | -5.444 | -1.899 |
| H12 | -1.085 | -3.911 | -3.015 |
| C13 | 1.909 | -2.924 | 2.513 |
| O14 | -0.346 | 2.643 | 4.526 |
| H15 | 0.337 | 1.150 | -2.938 |
| H16 | 0.213 | 5.013 | 1.460 |
| H17 | 2.768 | -6.477 | -3.644 |
| H18 | -2.922 | 0.931 | -3.432 |
| H19 | 5.491 | -4.623 | 3.370 |
| C20 | -1.538 | 4.738 | -3.378 |
| C21 | 4.001 | -4.418 | 1.984 |
| H22 | 1.752 | -1.956 | 4.308 |
| H23 | 0.029 | 5.847 | -2.639 |
| C24 | -2.276 | -1.052 | 1.171 |
| H25 | -3.696 | 2.696 | 0.867 |
| H26 | -2.763 | -1.113 | 3.169 |
| C27 | -1.471 | 2.015 | -2.440 |

Bonds of each atom but hydrogen, with their lengths:
C4: C9 2.867, C24 2.911, H25 2.069, C27 2.886
C5: C6 2.633, C11 2.626, H12 2.044
C6: C5 2.633, C13 2.635, C24 2.839
C9: H3 2.070, C4 2.867, O14 2.691, H16 2.065
N10: C11 2.523, C21 2.523
C11: C5 2.626, N10 2.523, H17 2.046
C13: C6 2.635, C21 2.625, H22 2.045
O14: H2 1.810, C9 2.691
C20: H1 2.057, H7 2.062, H23 2.057, C27 2.881
C21: N10 2.523, C13 2.625, H19 2.045
C24: C4 2.911, C6 2.839, H8 2.062, H26 2.057
C27: C4 2.886, H15 2.065, H18 2.065, C20 2.881

Aromatic bonds: C5:C6, C5:C11, C6:C13, N10:C11, N10:C21, C13:C21

SMILES: CC[C@H](CO)Cc1ccncc1

Atoms in the order of the SMILES: C20, C27, C4, C9, O14, C24, C6, C13, C21, N10, C11, C5


| atom | x (bohr) | y (bohr) | z (bohr) |
| --- | --- | --- | --- |
| H1 | -4.510 | 0.998 | 0.281 |
| N2 | 4.064 | 5.285 | -0.732 |
| H3 | 2.368 | -1.689 | -2.499 |
| H4 | -2.634 | -0.348 | 2.722 |
| H5 | -5.426 | -1.883 | 1.660 |
| C6 | 1.136 | 1.694 | -0.870 |
| O7 | 2.038 | 6.496 | 0.470 |
| C8 | 0.811 | -0.728 | -1.562 |
| P9 | -2.067 | -2.546 | -1.331 |
| H10 | 0.503 | -6.251 | -0.468 |
| H11 | 2.721 | 8.143 | 0.789 |
| H12 | -0.350 | 2.750 | 0.048 |
| H13 | -2.459 | -6.443 | 1.034 |
| H14 | 5.027 | 1.999 | -2.260 |
| C15 | -3.801 | -0.762 | 1.076 |
| H16 | -0.037 | -4.528 | 2.360 |
| C17 | 3.505 | 3.000 | -1.326 |
| C18 | -0.890 | -5.182 | 0.605 |

Bonds of each atom but hydrogen, with their lengths:
N2: O7 2.649, C17 2.426
C6: C8 2.540, H12 2.041, C17 2.743
O7: N2 2.649, H11 1.811
C8: H3 2.056, C6 2.540, P9 3.412
P9: C8 3.412, C15 3.462, C18 3.476
C15: H1 2.057, H4 2.060, H5 2.059, P9 3.462
C17: N2 2.426, C6 2.743, H14 2.047
C18: P9 3.476, H10 2.058, H13 2.058, H16 2.058

Double bonds: N2=C17, C6=C8

SMILES: CP(C)/C=C/C=N\O

Atoms in the order of the SMILES: C18, P9, C15, C8, C6, C17, N2, O7